Bond dissociation enthalpy by substituent (calculated, isolated molecules, 298.15 K, from a machine-learned potential, ±0.5 kcal/mol)

substituent    molecule                   product                             bond dissociation enthalpy (kcal/mol)
carboxymethyl  CC(C)COC(=O)CCC(=O)O       [CH2]C(C)C + [O]C(=O)CCC(=O)O       91.8
nitro          CC(C)COC(=O)C[N+](=O)[O-]  [CH2]C(C)C + [O]C(=O)C[N+](=O)[O-]  94.6
acetyl         CC(=O)CC(=O)OCC(C)C        CC(=O)CC([O])=O + [CH2]C(C)C        91.3
tert-butyl     CC(C)COC(=O)CC(C)(C)C      [CH2]C(C)C + CC(C)(C)CC([O])=O      89.7
mercapto       CC(C)COC(=O)CS             [CH2]C(C)C + [O]C(=O)CS             90.5